Calculated conformers (isolated molecules, atoms numbered as in the SMILES, hydrogens last, ±0.1 kcal/mol):

**C#CC/N=C\CF**

conformer,shape,energy above the lowest (kcal/mol)
1,C2-C3-N4-C5 -63°; N4-C5-C6-F7 -158°,0.00
2,C2-C3-N4-C5 153°; N4-C5-C6-F7 180°,1.46
3,C2-C3-N4-C5 145°; N4-C5-C6-F7 54°,2.31
4,C2-C3-N4-C5 -100°; N4-C5-C6-F7 32°,3.10

**O=C(OCO)OCC1CC1**

conformer,shape,energy above the lowest (kcal/mol)
1,O1-C2-O3-C4 -2°; C2-O3-C4-O5 67°; O3-C4-O5-H13 -73°; O1-C2-O6-C7 -2°; C2-O6-C7-C8 -177°; hydrogen bond O5-H···O1 2.21 Å,0.00
2,O1-C2-O3-C4 -2°; C2-O3-C4-O5 67°; O3-C4-O5-H13 -73°; O1-C2-O6-C7 0°; C2-O6-C7-C8 -179°; hydrogen bond O5-H···O1 2.21 Å,0.82
3,O1-C2-O3-C4 1°; C2-O3-C4-O5 -67°; O3-C4-O5-H13 73°; O1-C2-O6-C7 177°; C2-O6-C7-C8 -77°; hydrogen bond O5-H···O1 2.19 Å,2.58
4,O1-C2-O3-C4 0°; C2-O3-C4-O5 -67°; O3-C4-O5-H13 73°; O1-C2-O6-C7 172°; C2-O6-C7-C8 -90°; hydrogen bond O5-H···O1 2.19 Å,2.95
5,O1-C2-O3-C4 -1°; C2-O3-C4-O5 178°; O3-C4-O5-H13 67°; O1-C2-O6-C7 3°; C2-O6-C7-C8 92°,3.49

**CN(C)C/C=C/C(=O)CC(N)=O**

conformer,shape,energy above the lowest (kcal/mol)
1,C1-N2-C4-C5 -71°; N2-C4-C5-C6 128°; C5-C6-C7-O8 -169°; C6-C7-C9-C10 -91°; C7-C9-C10-N11 -61°,0.00
2,C1-N2-C4-C5 66°; N2-C4-C5-C6 -133°; C5-C6-C7-O8 -169°; C6-C7-C9-C10 -93°; C7-C9-C10-N11 -61°,0.02
3,C1-N2-C4-C5 76°; N2-C4-C5-C6 14°; C5-C6-C7-O8 -166°; C6-C7-C9-C10 -88°; C7-C9-C10-N11 -63°,0.04
4,C1-N2-C4-C5 168°; N2-C4-C5-C6 129°; C5-C6-C7-O8 176°; C6-C7-C9-C10 -166°; C7-C9-C10-N11 -25°; hydrogen bond N11-H···O8 1.94 Å,0.20
5,C1-N2-C4-C5 -77°; N2-C4-C5-C6 -15°; C5-C6-C7-O8 -6°; C6-C7-C9-C10 -161°; C7-C9-C10-N11 -29°; hydrogen bond N11-H···O8 1.95 Å,0.36

**CN(C)C/C=C\C(=O)CC(N)=O**

conformer,shape,energy above the lowest (kcal/mol)
1,C1-N2-C4-C5 -164°; N2-C4-C5-C6 26°; C5-C6-C7-O8 -121°; C6-C7-C9-C10 -141°; C7-C9-C10-N11 -39°; hydrogen bond N11-H···O8 2.00 Å,0.00
2,C1-N2-C4-C5 -167°; N2-C4-C5-C6 -164°; C5-C6-C7-O8 -12°; C6-C7-C9-C10 -153°; C7-C9-C10-N11 -36°; hydrogen bond N11-H···O8 1.97 Å,1.59
3,C1-N2-C4-C5 -72°; N2-C4-C5-C6 164°; C5-C6-C7-O8 12°; C6-C7-C9-C10 144°; C7-C9-C10-N11 40°; hydrogen bond N11-H···O8 1.99 Å,1.61
4,C1-N2-C4-C5 -71°; N2-C4-C5-C6 163°; C5-C6-C7-O8 12°; C6-C7-C9-C10 166°; C7-C9-C10-N11 25°; hydrogen bond N11-H···O8 1.95 Å,1.61
5,C1-N2-C4-C5 71°; N2-C4-C5-C6 -163°; C5-C6-C7-O8 -13°; C6-C7-C9-C10 -137°; C7-C9-C10-N11 -44°; hydrogen bond N11-H···O8 2.01 Å,1.64

**C=C[C@H](O/C=C/C1CCC1)C(C)=O**

conformer,shape,energy above the lowest (kcal/mol)
1,C1-C2-C3-O4 -143°; C2-C3-O4-C5 170°; C3-O4-C5-C6 2°; C5-C6-C7-C8 -127°; C2-C3-C11-C12 82°,0.00
2,C1-C2-C3-O4 2°; C2-C3-O4-C5 164°; C3-O4-C5-C6 156°; C5-C6-C7-C8 131°; C2-C3-C11-C12 94°,0.78
3,C1-C2-C3-O4 4°; C2-C3-O4-C5 169°; C3-O4-C5-C6 3°; C5-C6-C7-C8 -10°; C2-C3-C11-C12 90°,0.95
4,C1-C2-C3-O4 2°; C2-C3-O4-C5 165°; C3-O4-C5-C6 156°; C5-C6-C7-C8 12°; C2-C3-C11-C12 93°,1.34

**CS(=O)(=O)c1nccc(C(N)=O)n1**

conformer,shape,energy above the lowest (kcal/mol)
1,C1-S2-C5-N6 0°; C8-C9-C10-N11 179°; C9-C10-N11-H19 179°,0.00
2,C1-S2-C5-N6 -180°; C8-C9-C10-N11 -180°; C9-C10-N11-H19 1°,1.95